Computed conformers (gas phase, atoms numbered as in the SMILES, hydrogens last, ±0.1 kcal/mol):

**F[C@H]1CSCC[C@@H]2CS[C@@H]21**

| conformer | shape | ΔE (kcal/mol) |
| --- | --- | --- |
| 1 | differs in other angles | 0.00 |
| 2 | differs in other angles | 1.60 |
| 3 | differs in other angles | 2.06 |
| 4 | differs in other angles | 2.34 |

**F[C@H]1CSCCC[C@H]1CCCc1cccc2ccccc12**

| conformer | shape | ΔE (kcal/mol) |
| --- | --- | --- |
| 1 | C7-C8-C9-C10 -74°; C8-C9-C10-C11 174°; C9-C10-C11-C12 -65°; C10-C11-C12-C13 -79° | 0.00 |
| 2 | C7-C8-C9-C10 -73°; C8-C9-C10-C11 176°; C9-C10-C11-C12 -178°; C10-C11-C12-C13 -100° | 0.40 |
| 3 | C7-C8-C9-C10 -165°; C8-C9-C10-C11 62°; C9-C10-C11-C12 53°; C10-C11-C12-C13 -104° | 1.50 |
| 4 | C7-C8-C9-C10 62°; C8-C9-C10-C11 -179°; C9-C10-C11-C12 -179°; C10-C11-C12-C13 -98° | 1.80 |
| 5 | C7-C8-C9-C10 -59°; C8-C9-C10-C11 -174°; C9-C10-C11-C12 -179°; C10-C11-C12-C13 -100° | 2.02 |

**F[C@H]1CSCCC[C@@H]1CCCc1cccc2ccccc12**

| conformer | shape | ΔE (kcal/mol) |
| --- | --- | --- |
| 1 | C7-C8-C9-C10 156°; C8-C9-C10-C11 -85°; C9-C10-C11-C12 54°; C10-C11-C12-C13 -108° | 0.00 |
| 2 | C7-C8-C9-C10 59°; C8-C9-C10-C11 -167°; C9-C10-C11-C12 67°; C10-C11-C12-C13 -101° | 0.01 |
| 3 | C7-C8-C9-C10 -63°; C8-C9-C10-C11 179°; C9-C10-C11-C12 -179°; C10-C11-C12-C13 -99° | 0.37 |
| 4 | C7-C8-C9-C10 70°; C8-C9-C10-C11 -140°; C9-C10-C11-C12 62°; C10-C11-C12-C13 -105° | 1.17 |
| 5 | C7-C8-C9-C10 64°; C8-C9-C10-C11 50°; C9-C10-C11-C12 50°; C10-C11-C12-C13 53° | 1.47 |

**F[C@H]1N[C@](F)(OC[C@@H]2CC[C@@H]3NC[C@@H]3C2)[C@H]1Cc1nnno1**

| conformer | shape | ΔE (kcal/mol) |
| --- | --- | --- |
| 1 | N3-C4-O6-C7 179°; C4-O6-C7-C8 105°; O6-C7-C8-C9 -176°; C4-C16-C17-C18 -78°; C16-C17-C18-N19 -17° | 0.00 |
| 2 | N3-C4-O6-C7 61°; C4-O6-C7-C8 -166°; O6-C7-C8-C9 60°; C4-C16-C17-C18 172°; C16-C17-C18-N19 2° | 0.16 |
| 3 | N3-C4-O6-C7 62°; C4-O6-C7-C8 171°; O6-C7-C8-C9 -67°; C4-C16-C17-C18 -73°; C16-C17-C18-N19 -86° | 1.23 |
| 4 | N3-C4-O6-C7 -178°; C4-O6-C7-C8 163°; O6-C7-C8-C9 58°; C4-C16-C17-C18 -75°; C16-C17-C18-N19 142° | 2.09 |
| 5 | N3-C4-O6-C7 58°; C4-O6-C7-C8 175°; O6-C7-C8-C9 64°; C4-C16-C17-C18 -77°; C16-C17-C18-N19 118° | 2.19 |

**F[C@H]1NCC[C@H]2CC[C@H]21**

| conformer | shape | ΔE (kcal/mol) |
| --- | --- | --- |
| 1 | differs in other angles | 0.00 |
| 2 | differs in other angles | 1.51 |
| 3 | differs in other angles | 2.41 |
| 4 | F1 on C2 equatorial; C7 on C6 axial; C8 on C9 axial | 2.67 |
| 5 | differs in other angles | 3.38 |

**F[C@H]1NCC[C@@H]2CC[C@@H]21**

| conformer | shape | ΔE (kcal/mol) |
| --- | --- | --- |
| 1 | differs in other angles | 0.00 |
| 2 | differs in other angles | 0.35 |
| 3 | differs in other angles | 4.26 |
| 4 | differs in other angles | 5.01 |